Calculated positions (Å) and forces (eV/Å, ±0.009), distorted molecules. Atoms in the order of the SMILES, hydrogens last

## O=C(CCl)C(=O)c1ccc(F)cc1

Energy above the relaxed shape: 7.91 eV

Positions:
O1 -1.27 1.62 -1.89
C2 -0.52 1.94 -1.01
C3 -0.19 3.39 -0.54
Cl4 -0.30 3.45 1.03
C5 0.73 1.08 -0.42
O6 1.77 1.31 -0.75
C7 0.27 -0.32 -0.07
C8 1.35 -1.23 0.12
C9 1.17 -2.59 0.60
C10 -0.22 -2.67 1.01
F11 -0.39 -4.10 1.51
C12 -1.29 -1.67 0.51
C13 -1.07 -0.53 0.22
H14 0.96 3.60 -1.05
H15 -0.94 3.85 -1.22
H16 2.40 -1.02 -0.09
H17 1.80 -3.41 0.77
H18 -2.31 -2.26 0.87
H19 -1.68 0.03 0.11

Forces:
O1 0.26 -0.16 0.90
C2 2.89 1.42 0.48
C3 1.51 -0.68 -9.11
Cl4 -0.36 0.78 5.69
C5 -9.93 -5.22 -0.11
O6 8.30 3.20 -1.88
C7 4.18 1.65 0.96
C8 -0.02 -1.94 0.26
C9 -5.76 4.09 0.59
C10 2.35 -2.38 -2.38
F11 -1.09 3.81 -1.03
C12 -4.33 -18.77 8.23
C13 15.13 -1.62 -1.14
H14 -3.25 -0.49 1.66
H15 0.34 1.19 1.14
H16 -0.56 0.89 -0.28
H17 1.23 -0.62 0.09
H18 2.08 2.27 -1.34
H19 -12.98 12.58 -2.74

## N#CC(O)(C#N)Cc1ccc(Cl)cc1

Energy above the relaxed shape: 0.61 eV

Positions:
N1 0.18 -2.39 2.19
C2 0.21 -1.29 2.16
C3 0.17 0.24 2.10
O4 -0.25 0.75 3.32
C5 1.52 0.79 1.82
N6 2.55 1.20 1.59
C7 -0.81 0.74 1.07
C8 -0.52 0.29 -0.32
C9 -0.99 -0.96 -0.85
C10 -0.67 -1.38 -2.12
C11 0.16 -0.61 -2.88
Cl12 0.55 -1.08 -4.53
C13 0.65 0.67 -2.42
C14 0.33 1.07 -1.15
H15 0.30 0.48 4.04
H16 -0.84 1.83 1.15
H17 -1.84 0.34 1.37
H18 -1.59 -1.54 -0.21
H19 -1.00 -2.32 -2.44
H20 1.28 1.25 -3.09
H21 0.66 2.01 -0.83

Forces:
N1 -0.16 -7.70 0.31
C2 0.22 9.03 -0.61
C3 0.75 -1.05 0.42
O4 -0.89 0.40 0.35
C5 -2.40 -1.56 0.30
N6 2.55 1.13 -0.50
C7 -2.32 -0.65 0.08
C8 0.76 -0.93 -1.94
C9 0.67 2.48 1.32
C10 0.50 0.52 0.65
C11 1.05 2.16 -0.76
Cl12 -0.08 0.04 0.55
C13 -0.48 -2.14 -1.07
C14 -1.10 -0.80 0.45
H15 0.38 -0.21 0.21
H16 0.04 -0.21 -0.02
H17 1.43 0.65 -0.19
H18 -0.63 -0.75 0.41
H19 -0.52 -1.23 -0.68
H20 -0.15 -0.06 0.23
H21 0.39 0.86 0.50

## NC(=O)CC(=O)/C=C(/O)Cc1ccccc1

Energy above the relaxed shape: 0.42 eV

Positions:
N1 -0.56 5.00 -0.53
C2 -1.25 4.74 0.61
O3 -1.42 5.58 1.48
C4 -1.78 3.34 0.78
C5 -0.89 2.19 0.36
O6 -0.24 2.22 -0.69
C7 -0.89 1.01 1.21
C8 -0.33 -0.17 0.91
O9 -0.39 -1.13 1.80
C10 0.49 -0.42 -0.33
C11 0.84 -1.86 -0.51
C12 1.93 -2.48 0.04
C13 2.23 -3.78 -0.11
C14 1.36 -4.63 -0.88
C15 0.22 -4.04 -1.42
C16 -0.04 -2.71 -1.30
H17 -0.10 5.86 -0.65
H18 -0.25 4.19 -1.10
H19 -2.02 3.22 1.83
H20 -2.69 3.26 0.17
H21 -1.48 1.08 2.15
H22 0.01 -1.93 1.44
H23 1.44 0.15 -0.26
H24 -0.05 -0.01 -1.18
H25 2.61 -1.81 0.59
H26 3.10 -4.25 0.34
H27 1.56 -5.68 -0.99
H28 -0.45 -4.67 -2.02
H29 -0.92 -2.23 -1.73

Forces:
N1 -0.50 -2.62 -0.71
C2 1.04 1.14 0.22
O3 -0.25 -0.42 -0.34
C4 -0.24 -0.28 0.23
C5 0.53 -0.69 -0.76
O6 -0.11 0.47 0.04
C7 -1.49 0.74 1.28
C8 0.81 0.96 -0.52
O9 -0.44 -0.69 0.91
C10 1.01 0.12 -0.23
C11 -2.31 -1.48 -2.00
C12 0.86 2.59 0.99
C13 -0.44 -3.53 -1.11
C14 0.83 1.55 1.19
C15 -0.37 -1.60 -1.00
C16 0.84 2.39 1.44
H17 0.48 1.25 0.13
H18 -0.43 0.89 0.71
H19 -0.26 0.11 -0.11
H20 0.02 -0.06 0.18
H21 0.65 -0.18 -0.74
H22 0.14 -0.31 -0.08
H23 -0.77 -0.10 0.07
H24 0.15 -0.13 0.03
H25 0.00 -0.39 0.04
H26 -0.09 0.36 -0.03
H27 0.06 -0.09 -0.04
H28 0.23 0.31 0.29
H29 0.05 -0.30 -0.07

## C#CNC(=S)NB(O)O

Energy above the relaxed shape: 2.41 eV

Positions:
C1 2.26 -0.66 2.11
C2 1.74 -1.08 1.01
N3 1.32 -1.43 -0.19
C4 0.09 -0.67 -0.74
S5 -0.40 -1.39 -2.27
N6 -0.15 0.36 0.02
B7 -1.36 1.30 -0.35
O8 -2.14 1.08 -1.36
O9 -1.64 2.23 0.66
H10 2.53 -0.53 3.14
H11 1.58 -2.18 -0.66
H12 0.09 0.40 0.85
H13 -1.92 0.33 -2.02
H14 -2.40 2.69 0.39

Forces:
C1 -2.36 -1.86 -4.86
C2 3.28 1.42 5.66
N3 -4.63 5.75 1.20
C4 4.21 -4.18 -1.39
S5 -0.06 1.84 2.37
N6 -6.85 2.04 -10.88
B7 1.88 -0.59 3.34
O8 -0.85 -1.26 -3.04
O9 1.78 -1.77 -1.04
H10 -0.10 0.03 -0.15
H11 1.35 -3.98 -2.33
H12 3.69 0.31 9.86
H13 0.02 1.27 1.50
H14 -1.36 0.98 -0.23